# Computed acidities of C=Cn1c(Cl)cnc1N (gas phase, 298.15 K, from a machine-learned potential, ±2 kJ/mol)

| ion formed | atom | deprotonation enthalpy (kJ/mol) |
| --- | --- | --- |
| C=Cn1c(Cl)cnc1[NH-] | N | 1469 |